Bond dissociation enthalpies (computed, gas phase, 298.15 K, machine-learned potential, ±2 kJ/mol):

**COCCC(N)(O)CO**

bond  radicals formed                            bond dissociation enthalpy (kJ/mol)
C-C   COCC[C](N)O + [CH2]O                       357
C-O   methyl radical, [CH3] + NC(O)(CO)CC[O]     359
C-O   methoxy radical, C[O] + [CH2]CC(N)(O)CO    369
C-N   COCC[C](O)CO + amino radical, [NH2]        372
C-C   [CH2]OC + [CH2]C(N)(O)CO                   377
C-C   [CH2]COC + N[C](O)CO                       379
C-H   COCCC(N)(O)[CH]O + hydrogen atom, [H]      401
C-H   CO[CH]CC(N)(O)CO + hydrogen atom, [H]      401
C-H   [CH2]OCCC(N)(O)CO + hydrogen atom, [H]     407
C-O   COCC[C](N)CO + hydroxyl radical, [OH]      411
C-O   [CH2]C(N)(O)CCOC + hydroxyl radical, [OH]  413
C-H   COC[CH]C(N)(O)CO + hydrogen atom, [H]      421
N-H   COCCC([NH])(O)CO + hydrogen atom, [H]      430
O-H   COCCC(N)(O)C[O] + hydrogen atom, [H]       454
O-H   COCCC(N)([O])CO + hydrogen atom, [H]       458

**COCCC(N)(O)c1ccc(C#N)cc1**

bond  radicals formed                                     bond dissociation enthalpy (kJ/mol)
C-N   COCC[C](O)c1ccc(C#N)cc1 + amino radical, [NH2]      312
C-C   [CH2]COC + N#Cc1ccc([C](N)O)cc1                     316
C-O   COCC[C](N)c1ccc(C#N)cc1 + hydroxyl radical, [OH]    353
C-O   methyl radical, [CH3] + N#Cc1ccc(C(N)(O)CC[O])cc1   358
C-O   methoxy radical, C[O] + [CH2]CC(N)(O)c1ccc(C#N)cc1  371
C-C   [CH2]OC + [CH2]C(N)(O)c1ccc(C#N)cc1                 380
C-H   CO[CH]CC(N)(O)c1ccc(C#N)cc1 + hydrogen atom, [H]    400
C-H   [CH2]OCCC(N)(O)c1ccc(C#N)cc1 + hydrogen atom, [H]   408
C-C   COCC[C](N)O + N#Cc1cc[c]cc1                         418
C-H   COC[CH]C(N)(O)c1ccc(C#N)cc1 + hydrogen atom, [H]    425
N-H   COCCC([NH])(O)c1ccc(C#N)cc1 + hydrogen atom, [H]    430
O-H   COCCC(N)([O])c1ccc(C#N)cc1 + hydrogen atom, [H]     456
C-H   COCCC(N)(O)c1[c]cc(C#N)cc1 + hydrogen atom, [H]     475
C-H   COCCC(N)(O)c1c[c]c(C#N)cc1 + hydrogen atom, [H]     478
C-C   COCCC(N)(O)c1cc[c]cc1 + [C]#N                       562

**COCCC(N)O**

bond  radicals formed                      bond dissociation enthalpy (kJ/mol)
C-O   methyl radical, [CH3] + NC(O)CC[O]   355
C-N   COCC[CH]O + amino radical, [NH2]     366
C-O   methoxy radical, C[O] + [CH2]CC(N)O  368
C-C   [CH2]COC + N[CH]O                    374
C-C   [CH2]OC + [CH2]C(N)O                 374
C-H   COCC[C](N)O + hydrogen atom, [H]     391
C-O   COCC[CH]N + hydroxyl radical, [OH]   397
C-H   CO[CH]CC(N)O + hydrogen atom, [H]    400
C-H   [CH2]OCCC(N)O + hydrogen atom, [H]   410
C-H   COC[CH]C(N)O + hydrogen atom, [H]    426
N-H   COCCC([NH])O + hydrogen atom, [H]    426
O-H   COCCC(N)[O] + hydrogen atom, [H]     449

**COc1ccc(C(C)(N)O)cc1**

bond  radicals formed                                bond dissociation enthalpy (kJ/mol)
C-O   methyl radical, [CH3] + CC(N)(O)c1ccc([O])cc1  271
C-C   COc1ccc([C](N)O)cc1 + methyl radical, [CH3]    320
C-N   COc1ccc([C](C)O)cc1 + amino radical, [NH2]     327
C-O   COc1ccc([C](C)N)cc1 + hydroxyl radical, [OH]   355
C-H   [CH2]Oc1ccc(C(C)(N)O)cc1 + hydrogen atom, [H]  408
C-C   COc1cc[c]cc1 + C[C](N)O                        416
C-O   methoxy radical, C[O] + CC(N)(O)c1cc[c]cc1     426
N-H   COc1ccc(C(C)([NH])O)cc1 + hydrogen atom, [H]   430
C-H   [CH2]C(N)(O)c1ccc(OC)cc1 + hydrogen atom, [H]  431
O-H   COc1ccc(C(C)(N)[O])cc1 + hydrogen atom, [H]    441
C-H   COc1[c]cc(C(C)(N)O)cc1 + hydrogen atom, [H]    470
C-H   COc1c[c]c(C(C)(N)O)cc1 + hydrogen atom, [H]    472

**COc1ccc(C(N)(O)CC(N)=O)cc1**

bond  radicals formed                                      bond dissociation enthalpy (kJ/mol)
C-O   methyl radical, [CH3] + NC(=O)CC(N)(O)c1ccc([O])cc1  270
C-C   COc1ccc([C](N)O)cc1 + [CH2]C(N)=O                    321
C-N   COc1ccc([C](O)CC(N)=O)cc1 + amino radical, [NH2]     328
C-O   COc1ccc([C](N)CC(N)=O)cc1 + hydroxyl radical, [OH]   364
C-C   [CH2]C(N)(O)c1ccc(OC)cc1 + N[C]=O                    386
C-H   COc1ccc(C(N)(O)[CH]C(N)=O)cc1 + hydrogen atom, [H]   407
C-H   [CH2]Oc1ccc(C(N)(O)CC(N)=O)cc1 + hydrogen atom, [H]  408
C-C   COc1cc[c]cc1 + N[C](O)CC(N)=O                        418
C-N   COc1ccc(C(N)(O)C[C]=O)cc1 + amino radical, [NH2]     423
C-O   methoxy radical, C[O] + NC(=O)CC(N)(O)c1cc[c]cc1     426
N-H   COc1ccc(C([NH])(O)CC(N)=O)cc1 + hydrogen atom, [H]   430
O-H   COc1ccc(C(N)([O])CC(N)=O)cc1 + hydrogen atom, [H]    454
C-H   COc1[c]cc(C(N)(O)CC(N)=O)cc1 + hydrogen atom, [H]    470
C-H   COc1c[c]c(C(N)(O)CC(N)=O)cc1 + hydrogen atom, [H]    472
N-H   COc1ccc(C(N)(O)CC([NH])=O)cc1 + hydrogen atom, [H]   478

**COc1ccc(C(N)(O)CCCl)cc1**

bond  radicals formed                                   bond dissociation enthalpy (kJ/mol)
C-O   methyl radical, [CH3] + NC(O)(CCCl)c1ccc([O])cc1  272
C-C   COc1ccc([C](N)O)cc1 + [CH2]CCl                    318
C-N   COc1ccc([C](O)CCCl)cc1 + amino radical, [NH2]     327
C-O   COc1ccc([C](N)CCCl)cc1 + hydroxyl radical, [OH]   354
C-Cl  [CH2]CC(N)(O)c1ccc(OC)cc1 + chlorine atom, [Cl]   356
C-C   [CH2]C(N)(O)c1ccc(OC)cc1 + [CH2]Cl                377
C-H   [CH2]Oc1ccc(C(N)(O)CCCl)cc1 + hydrogen atom, [H]  409
C-H   COc1ccc(C(N)(O)C[CH]Cl)cc1 + hydrogen atom, [H]   409
C-C   COc1cc[c]cc1 + N[C](O)CCCl                        416
C-H   COc1ccc(C(N)(O)[CH]CCl)cc1 + hydrogen atom, [H]   422
C-O   methoxy radical, C[O] + NC(O)(CCCl)c1cc[c]cc1     428
N-H   COc1ccc(C([NH])(O)CCCl)cc1 + hydrogen atom, [H]   429
O-H   COc1ccc(C(N)([O])CCCl)cc1 + hydrogen atom, [H]    445
C-H   COc1[c]cc(C(N)(O)CCCl)cc1 + hydrogen atom, [H]    471
C-H   COc1c[c]c(C(N)(O)CCCl)cc1 + hydrogen atom, [H]    472